Relaxed molecules: calculated positions (Å); atoms in the order of the SMILES, hydrogens last

{"atoms": ["C", "C", "C", "C", "C", "Cl", "N", "C", "H", "H", "H", "H", "H", "H", "H", "H", "H", "H", "H", "H"],
 "positions": [[2.617, 1.246, 1.047], [1.363, 0.962, 0.231], [0.552, -0.188, 0.828], [-0.669, -0.521, 0.019], [-0.407, -1.051, -1.375], [-0.721, 0.202, -2.615], [-1.819, -0.342, 0.532], [-3.022, -0.609, -0.231], [2.362, 1.498, 2.076], [3.27, 0.373, 1.07], [3.181, 2.076, 0.627], [0.733, 1.852, 0.188], [1.639, 0.731, -0.799], [1.19, -1.076, 0.894], [0.227, 0.064, 1.836], [0.632, -1.342, -1.488], [-1.042, -1.897, -1.617], [-3.524, 0.34, -0.414], [-3.688, -1.214, 0.383], [-2.874, -1.103, -1.193]]}

SMILES: CCC/C(CCl)=N/C


{"atoms": ["C", "C", "C", "C", "C", "O", "C", "C", "C", "C", "H", "H", "H", "H", "H", "H", "H", "H", "H", "H", "H", "H", "H", "H"],
 "positions": [[-1.739, 0.211, 2.085], [-1.444, 1.441, 1.666], [-0.11, 1.878, 1.121], [0.993, 0.884, 1.303], [1.536, 0.116, 0.353], [2.538, -0.785, 0.619], [1.176, 0.059, -1.096], [0.506, -1.245, -1.46], [-0.424, -1.279, -2.636], [-0.971, -1.384, -1.237], [-1.004, -0.582, 2.054], [-2.723, -0.028, 2.46], [-2.209, 2.208, 1.703], [0.165, 2.814, 1.613], [-0.23, 2.135, 0.066], [1.363, 0.763, 2.318], [2.733, -0.76, 1.559], [0.515, 0.885, -1.352], [2.092, 0.176, -1.68], [1.105, -2.127, -1.289], [-0.435, -2.163, -3.256], [-0.587, -0.352, -3.168], [-1.352, -2.34, -0.913], [-1.493, -0.528, -0.833]]}

SMILES: C=CC/C=C(/O)CC1CC1


{"atoms": ["C", "C", "C", "C", "C", "C", "C", "C", "C", "C", "H", "H", "H", "H", "H", "H", "H", "H", "H", "H", "H", "H", "H", "H", "H", "H"],
 "positions": [[0.071, -2.346, 2.303], [-0.292, -1.612, 1.24], [0.478, -0.412, 0.908], [0.239, 0.413, -0.121], [1.046, 1.618, -0.436], [1.61, 1.779, -1.872], [1.335, 3.294, -1.766], [0.324, 2.974, -0.646], [-1.464, -1.963, 0.364], [-2.214, -3.228, 0.749], [0.919, -2.053, 2.907], [-0.459, -3.24, 2.596], [1.315, -0.193, 1.564], [-0.593, 0.214, -0.79], [1.851, 1.736, 0.293], [2.628, 1.443, -2.056], [0.942, 1.309, -2.594], [2.202, 3.824, -1.375], [0.972, 3.81, -2.651], [0.256, 3.647, 0.207], [-0.675, 2.811, -1.053], [-1.107, -2.051, -0.666], [-2.155, -1.116, 0.363], [-1.563, -4.101, 0.717], [-3.038, -3.4, 0.058], [-2.629, -3.153, 1.753]]}

SMILES: C=C(/C=C/C1CCC1)CC


{"atoms": ["O", "C", "C", "C", "C", "C", "C", "F", "C", "C", "O", "N", "C", "C", "F", "F", "F", "H", "H", "H", "H", "H", "H", "H"],
 "positions": [[-1.929, -1.366, 1.888], [-0.893, -1.272, 1.313], [0.375, -0.624, 1.806], [0.524, 0.752, 1.204], [-0.067, 1.853, 1.821], [0.03, 3.122, 1.26], [0.724, 3.264, 0.073], [0.826, 4.486, -0.475], [1.321, 2.195, -0.569], [1.213, 0.935, 0.007], [-0.665, -1.726, 0.024], [-1.808, -2.268, -0.563], [-1.562, -2.635, -1.756], [-0.239, -2.514, -2.478], [0.733, -3.187, -1.866], [-0.369, -3.018, -3.708], [0.15, -1.246, -2.6], [0.303, -0.569, 2.89], [1.224, -1.25, 1.534], [-0.61, 1.721, 2.747], [-0.419, 3.985, 1.727], [1.855, 2.352, -1.493], [1.666, 0.085, -0.485], [-2.385, -3.072, -2.301]]}

SMILES: O=C(Cc1ccc(F)cc1)O/N=C\C(F)(F)F


{"atoms": ["C", "O", "C", "O", "C", "C", "C", "C", "C", "F", "C", "C", "H", "H", "H", "H", "H", "H", "H", "H", "H", "H", "H"],
 "positions": [[-2.838, -1.803, 2.045], [-2.055, -0.629, 1.798], [-0.809, -0.875, 1.361], [-0.36, -1.98, 1.211], [-0.074, 0.426, 1.081], [1.391, 0.179, 0.904], [2.064, 0.513, -0.195], [1.434, 1.135, -1.404], [1.642, 0.217, -2.6], [1.2, 0.846, -3.756], [-0.022, 1.427, -1.206], [-0.699, 1.109, -0.104], [-3.796, -1.443, 2.4], [-2.358, -2.426, 2.794], [-2.958, -2.374, 1.128], [-0.241, 1.052, 1.966], [1.908, -0.293, 1.729], [3.128, 0.314, -0.244], [1.955, 2.069, -1.643], [2.698, -0.015, -2.734], [1.075, -0.706, -2.482], [-0.534, 1.916, -2.024], [-1.753, 1.341, -0.027]]}

SMILES: COC(=O)[C@H]1C=C[C@@H](CF)C=C1


{"atoms": ["C", "C", "C", "C", "C", "C", "N", "O", "H", "H", "H", "H", "H", "H", "H"],
 "positions": [[1.847, -0.983, 0.537], [0.791, -0.549, -0.159], [0.569, -0.882, -1.605], [-0.227, 0.291, 0.46], [-1.372, 0.841, -0.03], [-1.904, 1.547, 1.076], [-1.151, 1.437, 2.139], [-0.08, 0.637, 1.752], [2.596, -1.603, 0.067], [1.978, -0.724, 1.578], [0.535, 0.025, -2.21], [1.372, -1.513, -1.977], [-0.376, -1.407, -1.744], [-1.773, 0.753, -1.023], [-2.807, 2.132, 1.14]]}

SMILES: C=C(C)c1ccno1